One bond to hydrogen stretched or pressed: computed positions (Å) and forces (eV/Å, ±0.009); atoms in the order of the SMILES, hydrogens last

molecule,bond,relaxed length (Å),length (Å),"force on H, away from its neighbour (eV/Å)",energy above the relaxed shape (eV)
O=[N+]([O-])c1ccc([C@@H]2C[C@@H]2B(O)O)cc1,O13–H23,0.957,1.052,-3.683,0.197

O=[N+]([O-])c1ccc([C@@H]2C[C@@H]2B(O)O)cc1

atom x y z Fx Fy Fz
O1 2.330 2.529 3.288 -0.008 -0.005 -0.008
N2 1.850 1.409 3.384 -0.004 0.017 -0.020
O3 2.064 0.639 4.309 0.003 -0.019 0.013
C4 0.954 0.957 2.314 0.016 0.013 0.009
C5 0.682 1.817 1.260 0.016 0.021 0.025
C6 -0.165 1.379 0.255 -0.016 -0.020 -0.007
C7 -0.729 0.101 0.295 -0.008 0.004 -0.013
C8 -1.653 -0.334 -0.790 -0.021 0.011 0.010
C9 -1.684 -1.736 -1.281 -0.016 0.000 -0.004
C10 -1.135 -0.653 -2.193 -0.001 -0.018 0.027
B11 0.392 -0.612 -2.490 -0.176 0.053 -0.056
O12 1.246 -1.254 -1.649 0.053 -0.004 -0.006
O13 0.926 0.045 -3.565 -2.323 1.645 -2.152
C14 -0.436 -0.733 1.371 -0.002 -0.017 -0.007
C15 0.410 -0.314 2.390 -0.004 0.024 -0.007
H16 1.130 2.798 1.242 -0.005 -0.008 -0.001
H17 -0.386 2.031 -0.580 0.001 0.001 -0.003
H18 -2.604 0.185 -0.786 0.014 -0.008 0.001
H19 -2.641 -2.168 -1.531 0.007 -0.001 0.002
H20 -0.953 -2.421 -0.878 -0.001 0.001 -0.004
H21 -1.806 -0.333 -2.981 0.009 -0.001 0.000
H22 2.162 -1.132 -1.908 -0.001 -0.011 0.008
H23 0.203 0.514 -4.168 2.457 -1.671 2.178
H24 -0.869 -1.723 1.411 0.003 0.008 -0.004
H25 0.648 -0.948 3.228 0.005 -0.015 0.016